## Calculated conformers (gas phase, atoms numbered as in the SMILES, hydrogens last, ±0.1 kcal/mol)

### CSCC(=O)C(=O)COc1ccccc1

conformer  shape                                                                                     relative energy (kcal/mol)
1          C1-S2-C3-C4 65°; S2-C3-C4-O5 -107°; C3-C4-C6-O7 41°; C4-C6-C8-O9 52°; C6-C8-O9-C10 78°    0.00
2          C1-S2-C3-C4 -72°; S2-C3-C4-O5 97°; C3-C4-C6-O7 -30°; C4-C6-C8-O9 179°; C6-C8-O9-C10 75°   0.36
3          C1-S2-C3-C4 -72°; S2-C3-C4-O5 95°; C3-C4-C6-O7 -22°; C4-C6-C8-O9 177°; C6-C8-O9-C10 179°  1.31
4          C1-S2-C3-C4 -69°; S2-C3-C4-O5 7°; C3-C4-C6-O7 0°; C4-C6-C8-O9 -180°; C6-C8-O9-C10 76°     3.63
5          C1-S2-C3-C4 -69°; S2-C3-C4-O5 7°; C3-C4-C6-O7 -2°; C4-C6-C8-O9 180°; C6-C8-O9-C10 177°    3.82

### CSCC(=O)C(=O)CS

conformer  shape                                                                                      relative energy (kcal/mol)
1          C1-S2-C3-C4 -74°; S2-C3-C4-O5 95°; C3-C4-C6-O7 -14°; C4-C6-C8-S9 79°; C6-C8-S9-H17 -74°    0.00
2          C1-S2-C3-C4 72°; S2-C3-C4-O5 -97°; C3-C4-C6-O7 22°; C4-C6-C8-S9 -165°; C6-C8-S9-H17 -30°   0.31
3          C1-S2-C3-C4 -72°; S2-C3-C4-O5 97°; C3-C4-C6-O7 -22°; C4-C6-C8-S9 -175°; C6-C8-S9-H17 -12°  0.50
4          C1-S2-C3-C4 -84°; S2-C3-C4-O5 -96°; C3-C4-C6-O7 22°; C4-C6-C8-S9 74°; C6-C8-S9-H17 -74°    0.76

### CSCC(=O)C(=O)Cc1ccncc1

conformer  shape                                                                                      relative energy (kcal/mol)
1          C1-S2-C3-C4 66°; S2-C3-C4-O5 -105°; C3-C4-C6-O7 31°; C4-C6-C8-C9 62°; C6-C8-C9-C10 67°     0.00
2          C1-S2-C3-C4 -74°; S2-C3-C4-O5 94°; C3-C4-C6-O7 -13°; C4-C6-C8-C9 86°; C6-C8-C9-C10 78°     1.81
3          C1-S2-C3-C4 -105°; S2-C3-C4-O5 -106°; C3-C4-C6-O7 29°; C4-C6-C8-C9 77°; C6-C8-C9-C10 84°   2.11
4          C1-S2-C3-C4 -73°; S2-C3-C4-O5 97°; C3-C4-C6-O7 -23°; C4-C6-C8-C9 -180°; C6-C8-C9-C10 -95°  2.23
5          C1-S2-C3-C4 68°; S2-C3-C4-O5 -5°; C3-C4-C6-O7 -14°; C4-C6-C8-C9 -76°; C6-C8-C9-C10 99°     3.88

### CSCC(=O)C(C)=O

conformer  shape                                                    relative energy (kcal/mol)
1          C1-S2-C3-C4 -73°; S2-C3-C4-O5 96°; C3-C4-C6-C7 160°      0.00
2          C1-S2-C3-C4 -107°; S2-C3-C4-O5 -107°; C3-C4-C6-C7 -160°  1.07
3          C1-S2-C3-C4 68°; S2-C3-C4-O5 -7°; C3-C4-C6-C7 -178°      2.52

### C[Si](C)(C)CC(=O)C(=O)CC=O

conformer  shape                                                                                          relative energy (kcal/mol)
1          C1-Si2-C5-C6 54°; Si2-C5-C6-O7 -93°; C5-C6-C8-O9 13°; C6-C8-C10-C11 66°; C8-C10-C11-O12 11°    0.00
2          C1-Si2-C5-C6 51°; Si2-C5-C6-O7 81°; C5-C6-C8-O9 10°; C6-C8-C10-C11 69°; C8-C10-C11-O12 9°      1.40
3          C1-Si2-C5-C6 -66°; Si2-C5-C6-O7 87°; C5-C6-C8-O9 -8°; C6-C8-C10-C11 176°; C8-C10-C11-O12 125°  2.07

### C[Si](C)(C)CC(=O)C(=O)CCCl

conformer  shape                                                                                            relative energy (kcal/mol)
1          C1-Si2-C5-C6 -52°; Si2-C5-C6-O7 -88°; C5-C6-C8-O9 7°; C6-C8-C10-C11 162°; C8-C10-C11-Cl12 -71°   0.00
2          C1-Si2-C5-C6 -45°; Si2-C5-C6-O7 93°; C5-C6-C8-O9 -12°; C6-C8-C10-C11 -60°; C8-C10-C11-Cl12 -56°  0.10
3          C1-Si2-C5-C6 -50°; Si2-C5-C6-O7 -85°; C5-C6-C8-O9 4°; C6-C8-C10-C11 179°; C8-C10-C11-Cl12 -180°  0.31
4          C1-Si2-C5-C6 51°; Si2-C5-C6-O7 84°; C5-C6-C8-O9 2°; C6-C8-C10-C11 167°; C8-C10-C11-Cl12 -72°     0.58